## Geometry and vibrations (calculated, isolated molecules, Å, at the energy minimum)

### c1cc2c(cn1)C[C@H](NCC1CC1)CC2, C13H18N2

33
c1cc2c(cn1)C[C@H](NCC1CC1)CC2
C 1.0014 1.3905 -4.7088
C -0.2101 0.9772 -4.1802
C -0.2674 0.5082 -2.8684
C 0.9200 0.4763 -2.1388
C 2.0824 0.9262 -2.7686
N 2.1482 1.3744 -4.0199
C 0.9836 -0.0500 -0.7277
C -0.3845 -0.1059 -0.0591
N -0.3115 -0.8637 1.1811
C 0.4043 -0.1874 2.2545
C 0.2679 -0.9542 3.5360
C 0.3693 -0.2248 4.8412
C -0.9633 -0.7466 4.3739
C -1.3718 -0.7696 -1.0060
C -1.5732 0.0785 -2.2537
H 1.0625 1.7517 -5.7271
H -1.1063 1.0174 -4.7856
H 3.0170 0.9214 -2.2175
H 1.3867 -1.0670 -0.7296
H 1.6763 0.5630 -0.1495
H -0.7234 0.9294 0.1229
H -1.2529 -1.0547 1.5051
H 1.4580 -0.1106 1.9813
H 0.0382 0.8404 2.4130
H 0.6656 -1.9591 3.5074
H 0.8470 -0.7259 5.6683
H 0.5263 0.8431 4.8041
H -1.3840 -1.5965 4.8881
H -1.6845 -0.0203 4.0261
H -0.9853 -1.7565 -1.2715
H -2.3287 -0.9208 -0.5017
H -2.1652 -0.4595 -2.9949
H -2.1431 0.9754 -1.9946

Frequencies (harmonic, cm-1): 33, 45, 63, 104, 116, 147, 214, 249, 257, 270, 343, 370, 421, 427, 461, 471, 516, 526, 599, 669, 736, 763, 782, 793, 822, 833, 840, 848, 875, 914, 928, 940, 953, 957, 992, 1019, 1028, 1050, 1073, 1077, 1087, 1098, 1139, 1157, 1164, 1167, 1186, 1201, 1204, 1208, 1224, 1227, 1254, 1271, 1282, 1286, 1292, 1329, 1349, 1356, 1382, 1392, 1412, 1438, 1449, 1473, 1480, 1485, 1501, 1504, 1514, 1522, 1528, 1614, 1643, 2905, 2927, 3025, 3027, 3031, 3063, 3075, 3082, 3084, 3139, 3146, 3148, 3169, 3173, 3187, 3228, 3242, 3499
Zero-point energy: 762.6 kJ/mol
Entropy at 298.15 K (vibrations below 60 cm^-1 counted as 60): 482.4 J/(mol K)
Rotational constants (GHz): 1.765, 0.246, 0.222

### C#CCOC(=S)CC(C)(C)C, C9H14OS

25
C#CCOC(=S)CC(C)(C)C
C -1.3178 4.6147 0.2377
C -1.3640 3.5262 0.7493
C -1.4605 2.2216 1.3877
O -0.3502 1.4328 0.9401
C -0.2583 0.1822 1.4023
S -1.2938 -0.4955 2.4660
C 0.9249 -0.5046 0.7878
C 0.6298 -1.2330 -0.5463
C -0.0189 -0.2903 -1.5562
C 1.9758 -1.7082 -1.0907
C -0.2718 -2.4427 -0.3192
H -1.2735 5.5725 -0.2179
H -2.3895 1.7171 1.1230
H -1.4267 2.3045 2.4737
H 1.3082 -1.2305 1.5028
H 1.6905 0.2520 0.6053
H -0.1271 -0.7970 -2.5159
H -1.0109 0.0225 -1.2302
H 0.5833 0.6062 -1.7067
H 2.4744 -2.3664 -0.3778
H 2.6352 -0.8638 -1.2957
H 1.8339 -2.2616 -2.0195
H -1.2469 -2.1507 0.0677
H -0.4228 -2.9717 -1.2611
H 0.1766 -3.1359 0.3936

Frequencies (harmonic, cm-1): 24, 47, 78, 115, 128, 222, 229, 242, 265, 275, 298, 302, 320, 368, 384, 413, 434, 500, 554, 647, 654, 686, 769, 801, 907, 928, 954, 956, 965, 984, 1016, 1026, 1054, 1077, 1152, 1232, 1249, 1257, 1274, 1298, 1342, 1356, 1394, 1403, 1409, 1433, 1477, 1485, 1489, 1490, 1492, 1511, 1514, 1521, 2190, 3025, 3029, 3033, 3049, 3061, 3102, 3104, 3105, 3105, 3109, 3111, 3117, 3121, 3464
Zero-point energy: 551.0 kJ/mol
Entropy at 298.15 K (vibrations below 60 cm^-1 counted as 60): 470.6 J/(mol K)
Rotational constants (GHz): 1.354, 0.578, 0.453

### CC(C)[C@H]1CCOCS1, C7H14OS

23
CC(C)[C@H]1CCOCS1
C -2.4423 0.6400 -0.5751
C -1.0157 0.3562 -1.0348
C -1.0232 -0.7823 -2.0515
C -0.1012 0.0374 0.1533
C 1.3264 -0.3139 -0.2507
C 2.2308 -0.6106 0.9351
O 2.3816 0.4882 1.8163
C 1.1662 0.8259 2.4203
S -0.0644 1.4800 1.2684
H -2.8565 -0.2363 -0.0720
H -3.0788 0.8683 -1.4293
H -2.4912 1.4769 0.1185
H -0.6178 1.2533 -1.5196
H -1.3205 -1.7199 -1.5767
H -1.7422 -0.5693 -2.8419
H -0.0524 -0.9300 -2.5198
H -0.5354 -0.8009 0.7115
H 1.3175 -1.2071 -0.8793
H 1.7476 0.5073 -0.8346
H 1.8357 -1.4694 1.4942
H 3.2339 -0.8573 0.5945
H 0.7406 -0.0470 2.9272
H 1.3612 1.6104 3.1460

Frequencies (harmonic, cm-1): 58, 97, 178, 211, 230, 243, 301, 335, 374, 408, 411, 434, 468, 568, 706, 741, 847, 877, 905, 934, 958, 974, 995, 1009, 1041, 1097, 1143, 1146, 1184, 1202, 1210, 1258, 1275, 1310, 1336, 1342, 1357, 1374, 1392, 1407, 1415, 1425, 1471, 1479, 1493, 1500, 1505, 1511, 1521, 2979, 2998, 3000, 3023, 3030, 3034, 3036, 3089, 3101, 3107, 3112, 3125, 3127, 3134
Zero-point energy: 535.6 kJ/mol
Entropy at 298.15 K (vibrations below 60 cm^-1 counted as 60): 403.2 J/(mol K)
Rotational constants (GHz): 2.409, 0.995, 0.749

### CC(C)(C)[C@H]1[C@H]2[C@H]([SiH3])[C@H]21, C8H16Si

25
CC(C)(C)[C@H]1[C@H]2[C@H]([SiH3])[C@H]21
C -0.9127 1.6384 0.7762
C -1.3012 0.3113 0.1265
C -2.6579 0.4950 -0.5584
C -1.4471 -0.7811 1.1847
C -0.2927 -0.0962 -0.9681
C 1.1338 0.3500 -1.0531
C 1.7191 -0.3577 0.1362
Si 3.5329 -0.7699 0.1082
C 0.8128 -1.0929 -0.8108
H -0.7964 2.4153 0.0202
H -1.6889 1.9556 1.4745
H 0.0254 1.5658 1.3237
H -2.6070 1.2745 -1.3203
H -2.9787 -0.4302 -1.0398
H -3.4188 0.7805 0.1686
H -1.7234 -1.7286 0.7212
H -2.2270 -0.5104 1.8985
H -0.5230 -0.9399 1.7375
H -0.7621 -0.1562 -1.9483
H 1.6581 0.7464 -1.9055
H 1.3144 -0.1035 1.1119
H 3.9158 -1.0979 -1.2813
H 4.3390 0.3742 0.5779
H 3.8184 -1.9280 0.9781
H 1.0673 -1.9144 -1.4583

Frequencies (harmonic, cm-1): 58, 108, 110, 160, 211, 228, 243, 244, 290, 302, 369, 387, 388, 507, 551, 588, 644, 675, 730, 786, 843, 907, 913, 931, 948, 951, 954, 958, 960, 973, 996, 1055, 1058, 1084, 1118, 1144, 1202, 1215, 1250, 1264, 1267, 1303, 1347, 1399, 1403, 1422, 1456, 1485, 1488, 1490, 1508, 1511, 1522, 2244, 2253, 2254, 3022, 3030, 3033, 3092, 3098, 3098, 3102, 3102, 3108, 3119, 3124, 3228, 3239
Zero-point energy: 562.5 kJ/mol
Entropy at 298.15 K (vibrations below 60 cm^-1 counted as 60): 428.6 J/(mol K)
Rotational constants (GHz): 3.091, 0.702, 0.690